Conformers of CC[C@H]1CCc2cc(/C=C\[C@]3(Br)CCC[C@H]3F)nnc21 (computed, isolated molecules, atoms numbered as in the SMILES, hydrogens last, machine-learned potential, ±0.4 kJ/mol)

conformer: shape | relative energy (kJ/mol)
1: C1-C2-C3-C4 64°; C7-C8-C9-C10 -52°; C9-C10-C11-Br12 100° | 0.0
2: C1-C2-C3-C4 179°; C7-C8-C9-C10 -160°; C9-C10-C11-Br12 168° | 4.5
3: C1-C2-C3-C4 73°; C7-C8-C9-C10 -159°; C9-C10-C11-Br12 167° | 4.5
4: C1-C2-C3-C4 -62°; C7-C8-C9-C10 131°; C9-C10-C11-Br12 -47° | 5.2
5: C1-C2-C3-C4 -56°; C7-C8-C9-C10 -157°; C9-C10-C11-Br12 166° | 5.3